## Conformers (computed, isolated molecules, atoms numbered as in the SMILES, hydrogens last, machine-learned potential, ±0.1 kcal/mol)

### CC(=O)CC[C@H](O)c1ccc(C)cc1

conformer: shape | relative energy (kcal/mol)
1: C1-C2-C4-C5 171°; C2-C4-C5-C6 -70°; C4-C5-C6-O7 -59°; C5-C6-O7-H23 -177°; C5-C6-C8-C9 -96° | 0.00
2: C1-C2-C4-C5 -169°; C2-C4-C5-C6 62°; C4-C5-C6-O7 171°; C5-C6-O7-H23 178°; C5-C6-C8-C9 74° | 0.33
3: C1-C2-C4-C5 164°; C2-C4-C5-C6 76°; C4-C5-C6-O7 -79°; C5-C6-O7-H23 30°; C5-C6-C8-C9 -80°; hydrogen bond O7-H···O3 1.82 Å | 0.77
4: C1-C2-C4-C5 -158°; C2-C4-C5-C6 89°; C4-C5-C6-O7 68°; C5-C6-O7-H23 -178°; C5-C6-C8-C9 -81° | 0.79
5: C1-C2-C4-C5 -172°; C2-C4-C5-C6 -178°; C4-C5-C6-O7 -59°; C5-C6-O7-H23 -174°; C5-C6-C8-C9 -101° | 0.93

### CC(=O)N[C@H](O)CC=O

1: C1-C2-N4-C5 175°; C2-N4-C5-O6 -59°; N4-C5-O6-H15 62°; N4-C5-C7-C8 62°; C5-C7-C8-O9 -76°; hydrogen bond N4-H···O9 2.19 Å; hydrogen bond O6-H···O3 2.14 Å | 0.00
2: C1-C2-N4-C5 174°; C2-N4-C5-O6 -59°; N4-C5-O6-H15 62°; N4-C5-C7-C8 62°; C5-C7-C8-O9 -77°; hydrogen bond N4-H···O9 2.20 Å; hydrogen bond O6-H···O3 2.14 Å | 0.01
3: C1-C2-N4-C5 -168°; C2-N4-C5-O6 -58°; N4-C5-O6-H15 56°; N4-C5-C7-C8 -57°; C5-C7-C8-O9 16°; hydrogen bond N4-H···O9 2.16 Å; hydrogen bond O6-H···O3 1.96 Å | 1.22
4: C1-C2-N4-C5 172°; C2-N4-C5-O6 -162°; N4-C5-O6-H15 -75°; N4-C5-C7-C8 67°; C5-C7-C8-O9 15°; hydrogen bond O6-H···O9 1.98 Å | 2.09
5: C1-C2-N4-C5 173°; C2-N4-C5-O6 -164°; N4-C5-O6-H15 178°; N4-C5-C7-C8 178°; C5-C7-C8-O9 -11°; hydrogen bond O6-H···O9 2.07 Å | 2.09

### CC(=O)N[C@H](O)CN

1: C1-C2-N4-C5 173°; C2-N4-C5-O6 -60°; N4-C5-O6-H14 61°; N4-C5-C7-N8 53°; C5-C7-N8-H17 66°; hydrogen bond O6-H···O3 2.19 Å | 0.00
2: C1-C2-N4-C5 -173°; C2-N4-C5-O6 -59°; N4-C5-O6-H14 58°; N4-C5-C7-N8 -51°; C5-C7-N8-H17 -73°; hydrogen bond O6-H···O3 2.04 Å | 1.66
3: C1-C2-N4-C5 175°; C2-N4-C5-O6 -59°; N4-C5-O6-H14 64°; N4-C5-C7-N8 -180°; C5-C7-N8-H17 -52°; hydrogen bond O6-H···O3 2.18 Å | 2.66
4: C1-C2-N4-C5 170°; C2-N4-C5-O6 -162°; N4-C5-O6-H14 -89°; N4-C5-C7-N8 70°; C5-C7-N8-H17 159°; hydrogen bond O6-H···N8 2.08 Å | 2.86
5: C1-C2-N4-C5 174°; C2-N4-C5-O6 -59°; N4-C5-O6-H14 66°; N4-C5-C7-N8 -176°; C5-C7-N8-H17 -60°; hydrogen bond O6-H···O3 2.20 Å | 2.93